Geometry of NC(=O)/C=N\OC(=O)C[N+](=O)[O-], C4H5N3O5, calculated (gas phase, Å, at the energy minimum)

17
NC(=O)/C=N\OC(=O)C[N+](=O)[O-]
N 0.78 -1.86 0.84
C 1.92 -1.67 0.14
O 3.00 -2.13 0.46
C 1.87 -0.89 -1.14
N 1.13 0.07 -1.56
O 0.12 0.37 -0.61
C -0.72 1.34 -1.05
O -0.68 1.91 -2.09
C -1.77 1.65 -0.00
N -1.59 0.86 1.25
O -1.09 1.43 2.20
O -1.95 -0.31 1.22
H -0.07 -1.37 0.63
H 0.85 -2.37 1.70
H 2.67 -1.14 -1.83
H -2.75 1.39 -0.41
H -1.72 2.70 0.26

Rotational constants (GHz): 1.361, 0.684, 0.496